Relaxed molecules, calculated positions (Å). Atoms in the order of the SMILES, hydrogens last

CC[C@H](CC(=O)O)N=O

atom x y z
C1 -0.339 -2.414 -0.263
C2 -0.696 -0.953 -0.037
C3 0.380 0.005 -0.541
C4 0.081 1.454 -0.196
C5 0.275 1.745 1.266
O6 0.762 1.002 2.077
O7 -0.156 2.983 1.577
N8 0.362 -0.076 -2.028
O9 1.353 -0.580 -2.499
H10 -1.127 -3.064 0.110
H11 0.583 -2.669 0.258
H12 -0.197 -2.632 -1.320
H13 -1.635 -0.706 -0.539
H14 -0.834 -0.763 1.027
H15 1.368 -0.291 -0.186
H16 0.740 2.130 -0.746
H17 -0.938 1.723 -0.477
H18 0.021 3.105 2.518

O=C1OC[C@H](S)[C@@H]1Cc1ccccc1

atom x y z
O1 1.757 0.752 -3.179
C2 1.472 1.275 -2.143
O3 1.959 2.493 -1.781
C4 1.436 2.857 -0.492
C5 1.075 1.533 0.174
S6 2.500 0.784 1.017
C7 0.562 0.759 -1.044
C8 0.466 -0.757 -0.980
C9 -0.575 -1.197 0.016
C10 -1.933 -1.058 -0.280
C11 -2.904 -1.426 0.642
C12 -2.531 -1.942 1.880
C13 -1.183 -2.087 2.183
C14 -0.212 -1.715 1.257
H15 2.202 3.417 0.033
H16 0.549 3.477 -0.636
H17 0.319 1.649 0.946
H18 3.337 0.852 -0.027
H19 -0.431 1.164 -1.274
H20 0.217 -1.114 -1.979
H21 1.437 -1.173 -0.718
H22 -2.231 -0.669 -1.246
H23 -3.951 -1.319 0.394
H24 -3.285 -2.231 2.597
H25 -0.884 -2.493 3.140
H26 0.837 -1.827 1.498

C=C/C=C\C=N\S

atom x y z
C1 1.140 -2.649 -0.790
C2 0.770 -1.409 -0.443
C3 -0.611 -1.056 -0.171
C4 -1.075 0.160 0.185
C5 -0.264 1.346 0.359
N6 -0.834 2.449 0.697
S7 0.192 3.785 0.883
H8 2.173 -2.892 -0.989
H9 0.411 -3.443 -0.882
H10 1.528 -0.642 -0.361
H11 -1.327 -1.864 -0.265
H12 -2.133 0.298 0.362
H13 0.813 1.279 0.202
H14 -0.782 4.637 1.212

c1ccc(Cc2ccc(C3CC3)s2)cc1

atom x y z
C1 3.724 0.920 -2.147
C2 4.116 0.028 -1.158
C3 3.215 -0.919 -0.676
C4 1.917 -0.982 -1.174
C5 0.935 -2.004 -0.654
C6 -0.283 -1.397 -0.028
C7 -1.589 -1.562 -0.389
C8 -2.496 -0.841 0.440
C9 -1.872 -0.130 1.424
C10 -2.466 0.721 2.475
C11 -3.716 1.499 2.173
C12 -2.412 2.223 2.345
S13 -0.159 -0.338 1.327
C14 1.530 -0.075 -2.163
C15 2.426 0.866 -2.649
H16 4.422 1.655 -2.524
H17 5.120 0.066 -0.759
H18 3.523 -1.613 0.096
H19 1.442 -2.653 0.063
H20 0.598 -2.642 -1.474
H21 -1.891 -2.186 -1.219
H22 -3.569 -0.852 0.320
H23 -2.378 0.340 3.484
H24 -4.114 1.425 1.172
H25 -4.454 1.584 2.955
H26 -1.940 2.616 1.457
H27 -2.261 2.800 3.243
H28 0.518 -0.108 -2.544
H29 2.114 1.560 -3.417

CC(=O)O[C@H](C[SiH3])[C@@H]1CO1

atom x y z
C1 1.221 2.854 -1.634
C2 0.729 2.002 -0.502
O3 0.470 2.396 0.606
O4 0.616 0.716 -0.891
C5 0.161 -0.226 0.108
C6 0.747 -1.572 -0.255
Si7 0.326 -2.990 0.913
C8 -1.342 -0.228 0.108
C9 -2.092 0.561 1.080
O10 -1.923 -0.855 1.252
H11 2.182 2.480 -1.981
H12 1.317 3.880 -1.298
H13 0.523 2.795 -2.465
H14 0.509 0.107 1.086
H15 1.836 -1.483 -0.279
H16 0.433 -1.844 -1.267
H17 -1.064 -3.443 0.752
H18 1.229 -4.109 0.571
H19 0.576 -2.592 2.311
H20 -1.808 -0.491 -0.837
H21 -3.105 0.864 0.850
H22 -1.542 1.178 1.776

OCCc1cc(C2CCC2)on1

atom x y z
O1 -3.285 1.685 2.239
C2 -2.457 0.984 3.142
C3 -0.977 1.166 2.844
C4 -0.561 0.594 1.526
C5 0.752 0.430 1.003
C6 0.559 -0.117 -0.224
C7 1.466 -0.534 -1.312
C8 1.263 0.074 -2.724
C9 1.639 -1.301 -3.318
C10 1.282 -1.932 -1.956
O11 -0.760 -0.278 -0.443
N12 -1.461 0.176 0.671
H13 -3.158 1.272 1.378
H14 -2.673 1.385 4.130
H15 -2.702 -0.082 3.148
H16 -0.737 2.232 2.853
H17 -0.386 0.697 3.634
H18 1.688 0.678 1.470
H19 2.494 -0.396 -0.982
H20 1.869 0.938 -2.986
H21 0.211 0.302 -2.889
H22 1.093 -1.639 -4.193
H23 2.707 -1.366 -3.515
H24 1.903 -2.741 -1.578
H25 0.235 -2.228 -1.920

CC#C[C@H]1C(=O)N[C@@H]1[C@H]1CO1

atom x y z
C1 3.314 -0.802 2.359
C2 2.040 -0.601 1.678
C3 0.979 -0.442 1.128
C4 -0.297 -0.222 0.480
C5 -1.117 1.007 0.969
O6 -1.579 1.362 2.015
N7 -1.111 1.544 -0.287
C8 -0.292 0.506 -0.901
C9 -0.951 -0.224 -2.032
C10 -2.404 -0.315 -2.143
O11 -1.657 0.597 -2.962
H12 3.395 -1.823 2.727
H13 4.148 -0.616 1.685
H14 3.405 -0.126 3.207
H15 -0.907 -1.125 0.470
H16 -1.456 2.418 -0.646
H17 0.700 0.853 -1.189
H18 -0.348 -1.002 -2.490
H19 -2.841 -1.148 -2.678
H20 -3.022 0.157 -1.391

COC(=O)CN=C=N

atom x y z
C1 -1.103 -1.523 -1.790
O2 -0.130 -1.471 -0.738
C3 0.064 -0.254 -0.221
O4 -0.504 0.740 -0.586
C5 1.087 -0.320 0.895
N6 1.469 0.974 1.393
C7 0.698 1.895 1.609
N8 0.032 2.838 2.016
H9 -2.067 -1.182 -1.426
H10 -1.150 -2.563 -2.089
H11 -0.790 -0.897 -2.620
H12 1.968 -0.837 0.525
H13 0.668 -0.937 1.693
H14 -0.240 3.537 1.339